**Reaction thermochemistry (computed, isolated molecules, 298.15 K, ±0.03 eV)**

reaction	type	ΔH (eV)	Gibbs energy of reaction (eV)
CSC(C)=O + chlorine (ClCl) -> CC(=O)SCCl + hydrogen chloride (Cl)	chlorination of a saturated carbon	-1.090	-1.057
CSC(C)=O + methane (C) -> ethane (CC) + CSC=O	exchange of groups with methane	0.432	0.428
CSC(C)=O + chlorine (ClCl) -> CSC(=O)CCl + hydrogen chloride (Cl)	chlorination of a saturated carbon	-0.991	-0.954
CSC(C)=O + hydrogen peroxide (OO) -> CC(=O)S(C)=O + water (O)	oxidation of the sulfur atom with hydrogen peroxide	-1.787	-1.716
CSCC(=O)C1CC1 + chlorine (ClCl) -> CSCC(=O)C1CC1Cl + hydrogen chloride (Cl)	chlorination of a saturated carbon	-1.192	-1.164
CSCC(=O)C1CC1 + methanol (CO) -> COC(O)(CSC)C1CC1	addition of methanol to the carbonyl group	-0.241	0.349
CSCC(=O)C1CC1 + methylamine (CN) -> CN=C(CSC)C1CC1 + water (O)	imine formation with methylamine	0.142	0.191
CSCC(=O)C1CC1 + hydrogen ([H][H]) -> CSCC(=O)C(C)C	opening of the three-membered ring with hydrogen	-1.508	-1.167
CSCC(=O)C1CC1 + water (O) -> CSCC(O)(O)C1CC1	hydration of the carbonyl group	-0.223	0.305
CSCC(=O)C1CC1 + hydrogen peroxide (OO) -> CS(=O)CC(=O)C1CC1 + water (O)	oxidation of the sulfur atom with hydrogen peroxide	-2.229	-2.152
CSCC(=O)C1CC1 + methane (C) -> acetylcyclopropane (CC(=O)C1CC1) + dimethyl sulfide (CSC)	exchange of groups with methane	0.142	0.056
CSCC(=O)C1CC1 + hydroxylamine (NO) -> CSCC(=NO)C1CC1 + water (O)	oxime formation	-0.348	-0.274
CSCC(=O)CC#N + hydrogen ([H][H]) -> CSCC(O)CC#N	hydrogenation of the C=O bond	-0.794	-0.401
CSCC(=O)CC#N + methylamine (CN) -> CN=C(CC#N)CSC + water (O)	imine formation with methylamine	-0.062	-0.009
CSCC(=O)CC#N + methane (C) -> CCC#N + CSCC=O	exchange of groups with methane	0.282	0.191
CSCC(=O)CC#N + water (O) -> CSCC(O)(O)CC#N	hydration of the carbonyl group	-0.382	0.142
CSCC(=O)CC#N + hydrogen cyanide (C#N) -> CSCC(O)(C#N)CC#N	addition of hydrogen cyanide to the carbonyl group	-0.502	0.004
CSCC(=O)CC#N + chlorine (ClCl) -> CSC(Cl)C(=O)CC#N + hydrogen chloride (Cl)	chlorination of a saturated carbon	-1.051	-1.023
CSCC(=O)CC#N + hydrogen peroxide (OO) -> CS(=O)CC(=O)CC#N + water (O)	oxidation of the sulfur atom with hydrogen peroxide	-2.252	-2.165
CSCC(=O)CC#N + chlorine (ClCl) -> CSCC(=O)C(Cl)C#N + hydrogen chloride (Cl)	chlorination of a saturated carbon	-0.893	-0.864
CSCC(=O)OC(C)=O + water (O) -> acetic acid (CC(=O)O) + CSCC(=O)O	hydrolysis of the C(=O)-O bond	-0.399	-0.465
CSCC(=O)OC(C)=O + methane (C) -> acetic anhydride (CC(=O)OC(C)=O) + dimethyl sulfide (CSC)	exchange of groups with methane	0.122	0.020
CSCC(=O)OC(C)=O + chlorine (ClCl) -> CSCC(=O)OC(=O)CCl + hydrogen chloride (Cl)	chlorination of a saturated carbon	-0.975	-0.937
CSCC(=O)OC(C)=O + chlorine (ClCl) -> CSC(Cl)C(=O)OC(C)=O + hydrogen chloride (Cl)	chlorination of a saturated carbon	-1.089	-1.057
CSCC(=O)OC(C)=O + hydrogen peroxide (OO) -> CC(=O)OC(=O)CS(C)=O + water (O)	oxidation of the sulfur atom with hydrogen peroxide	-2.263	-2.164
CSCC(=O)P(C)C + chlorine (ClCl) -> CSC(Cl)C(=O)P(C)C + hydrogen chloride (Cl)	chlorination of a saturated carbon	-1.146	-1.113
CSCC(=O)P(C)C + water (O) -> CSCC(O)(O)P(C)C	hydration of the carbonyl group	-0.215	0.305
CSCC(=O)P(C)C + hydrogen ([H][H]) -> CSCC(O)P(C)C	hydrogenation of the C=O bond	-0.707	-0.314
CSCC(=O)P(C)C + hydrogen cyanide (C#N) -> CSCC(O)(C#N)P(C)C	addition of hydrogen cyanide to the carbonyl group	-0.557	-0.049
CSCC(=O)P(C)C + methane (C) -> CCSC + CP(C)C=O	exchange of groups with methane	0.445	0.324
CSCC(=O)P(C)C + hydrogen peroxide (OO) -> CP(C)C(=O)CS(C)=O + water (O)	oxidation of the sulfur atom with hydrogen peroxide	-2.239	-2.155
CSCC(=O)P(C)C + hydroxylamine (NO) -> CSCC(=NO)P(C)C + water (O)	oxime formation	-0.509	-0.425
CSCC(=O)P(C)C + methylamine (CN) -> CN=C(CSC)P(C)C + water (O)	imine formation with methylamine	-0.068	0.015
CSCC(N)=O + methane (C) -> acetamide (CC(N)=O) + dimethyl sulfide (CSC)	exchange of groups with methane	0.182	0.054
CSCC(N)=O + methane (C) -> CCSC + formamide (NC=O)	exchange of groups with methane	0.419	0.312
CSCC(N)=O + water (O) -> CSCC(=O)O + ammonia (N)	hydrolysis of the C(=O)-N bond	0.136	0.138
CSCC(N)=O + chlorine (ClCl) -> NC(=O)CSCCl + hydrogen chloride (Cl)	chlorination of a saturated carbon	-1.121	-1.091
CSCC(N)=O + hydrogen peroxide (OO) -> CS(=O)CC(N)=O + water (O)	oxidation of the sulfur atom with hydrogen peroxide	-2.345	-2.253
CSCC(N)=O + chlorine (ClCl) -> CSC(Cl)C(N)=O + hydrogen chloride (Cl)	chlorination of a saturated carbon	-1.094	-1.058
C[Si](C)(C)CC(=O)F + methane (C) -> CC(=O)F + C[Si](C)(C)C	exchange of groups with methane	0.158	0.117
C[Si](C)(C)CC(=O)F + chlorine (ClCl) -> C[Si](C)(C)C(Cl)C(=O)F + hydrogen chloride (Cl)	chlorination of a saturated carbon	-0.977	-0.954
C[Si](C)(C)CC(=O)F + methane (C) -> CC[Si](C)(C)C + O=CF	exchange of groups with methane	0.661	0.563
C[Si](C)(C)CC(=O)F + chlorine (ClCl) -> C[Si](C)(CCl)CC(=O)F + hydrogen chloride (Cl)	chlorination of a saturated carbon	-1.076	-1.060
N#CC(=O)CC=O + methylamine (CN) -> CN=CCC(=O)C#N + water (O)	imine formation with methylamine	-0.341	-0.273
N#CC(=O)CC=O + hydrogen peroxide (OO) -> N#CC(=O)CC(=O)O + water (O)	oxidation of the C(=O)-H group with hydrogen peroxide	-3.832	-3.772
N#CC(=O)CC=O + methylamine (CN) -> CN=C(C#N)CC=O + water (O)	imine formation with methylamine	-0.415	-0.354
N#CC(=O)CC=O + water (O) -> NC(=O)C(=O)CC=O	addition of water to the C≡N bond	-1.174	-0.681
N#CC(=O)CC=O + hydrogen ([H][H]) -> N#CC(=O)CCO	hydrogenation of the C=O bond	-0.961	-0.563
N#CC(=O)CC=O + chlorine (ClCl) -> N#CC(=O)C(Cl)C=O + hydrogen chloride (Cl)	chlorination of a saturated carbon	-1.016	-0.995
N#CC(=O)CC=O + hydroxylamine (NO) -> N#CC(CC=O)=NO + water (O)	oxime formation	-0.692	-0.611
N#CC(=O)CC=O + methanol (CO) -> COC(O)CC(=O)C#N	addition of methanol to the carbonyl group	-0.674	-0.094
N#CC(=O)CCC(=O)O + methane (C) -> acetic acid (CC(=O)O) + CCC(=O)C#N	exchange of groups with methane	0.096	-0.032
N#CC(=O)CCC(=O)O + water (O) -> NC(=O)C(=O)CCC(=O)O	addition of water to the C≡N bond	-1.095	-0.596
N#CC(=O)CCC(=O)O + hydrogen ([H][H]) -> N#CC(O)CCC(=O)O	hydrogenation of the C=O bond	-0.882	-0.467
N#CC(=O)CCC(=O)O + methane (C) -> hydrogen cyanide (C#N) + CC(=O)CCC(=O)O	exchange of groups with methane	-0.062	-0.089
N#CC(=O)CCC(=O)O + chlorine (ClCl) -> N#CC(=O)C(Cl)CC(=O)O + hydrogen chloride (Cl)	chlorination of a saturated carbon	-1.064	-1.038
N#CC(=O)CCC(=O)O + methylamine (CN) -> CN=C(C#N)CCC(=O)O + water (O)	imine formation with methylamine	-0.346	-0.284
N#CC(=O)CCC(=O)O + methanol (CO) -> COC(O)(C#N)CCC(=O)O	addition of methanol to the carbonyl group	-0.596	0.002
N#CC(=O)CCC(=O)O + water (O) -> N#CC(O)(O)CCC(=O)O	hydration of the carbonyl group	-0.375	0.162
N#CCC(=O)C(F)(F)F + hydrogen ([H][H]) -> N#CCC(O)C(F)(F)F	hydrogenation of the C=O bond	-1.122	-0.727
N#CCC(=O)C(F)(F)F + methane (C) -> acetonitrile (CC#N) + CC(=O)C(F)(F)F	exchange of groups with methane	-0.233	-0.292
N#CCC(=O)C(F)(F)F + methanol (CO) -> COC(O)(CC#N)C(F)(F)F	addition of methanol to the carbonyl group	-0.744	-0.153
N#CCC(=O)C(F)(F)F + hydroxylamine (NO) -> N#CCC(=NO)C(F)(F)F + water (O)	oxime formation	-0.625	-0.539
N#CCC(=O)C(F)(F)F + hydrogen cyanide (C#N) -> N#CCC(O)(C#N)C(F)(F)F	addition of hydrogen cyanide to the carbonyl group	-0.586	-0.083
N#CCC(=O)C(F)(F)F + methylamine (CN) -> CN=C(CC#N)C(F)(F)F + water (O)	imine formation with methylamine	-0.270	-0.202
N#CCC(=O)C(F)(F)F + water (O) -> NC(=O)CC(=O)C(F)(F)F	addition of water to the C≡N bond	-0.954	-0.448
N#CCC(=O)C(F)(F)F + methane (C) -> CC(F)(F)F + N#CCC=O	exchange of groups with methane	-0.240	-0.306
N#CCC(=O)CB(O)O + hydrogen ([H][H]) -> N#CCC(O)CB(O)O	hydrogenation of the C=O bond	-0.717	-0.326
N#CCC(=O)CB(O)O + chlorine (ClCl) -> N#CC(Cl)C(=O)CB(O)O + hydrogen chloride (Cl)	chlorination of a saturated carbon	-0.933	-0.904
N#CCC(=O)CB(O)O + methane (C) -> CB(O)O + CC(=O)CC#N	exchange of groups with methane	0.197	0.049
N#CCC(=O)CB(O)O + hydroxylamine (NO) -> N#CCC(CB(O)O)=NO + water (O)	oxime formation	-0.483	-0.404
N#CCC(=O)CB(O)O + methanol (CO) -> COC(O)(CC#N)CB(O)O	addition of methanol to the carbonyl group	-0.450	0.141
N#CCC(=O)CB(O)O + methylamine (CN) -> CN=C(CC#N)CB(O)O + water (O)	imine formation with methylamine	-0.072	-0.009
N#CCC(=O)CB(O)O + water (O) -> N#CCC(O)(O)CB(O)O	hydration of the carbonyl group	-0.307	0.211
N#CCC(=O)CB(O)O + water (O) -> NC(=O)CC(=O)CB(O)O	addition of water to the C≡N bond	-0.927	-0.403
N#CCC(=O)CC#N + water (O) -> N#CCC(O)(O)CC#N	hydration of the carbonyl group	-0.440	0.080
N#CCC(=O)CC#N + methylamine (CN) -> CN=C(CC#N)CC#N + water (O)	imine formation with methylamine	-0.119	-0.093
N#CCC(=O)CC#N + methane (C) -> hydrogen cyanide (C#N) + CCC(=O)CC#N	exchange of groups with methane	0.176	0.134
N#CCC(=O)CC#N + hydrogen cyanide (C#N) -> N#CCC(O)(C#N)CC#N	addition of hydrogen cyanide to the carbonyl group	-0.464	0.014
N#CCC(=O)CC#N + chlorine (ClCl) -> N#CCC(=O)C(Cl)C#N + hydrogen chloride (Cl)	chlorination of a saturated carbon	-0.858	-0.850
N#CCC(=O)CC#N + hydrogen ([H][H]) -> N#CCC(O)CC#N	hydrogenation of the C=O bond	-0.893	-0.520
N#CCC(=O)CC#N + methanol (CO) -> COC(O)(CC#N)CC#N	addition of methanol to the carbonyl group	-0.619	-0.057
N#CCC(=O)CC#N + water (O) -> N#CCC(=O)CC(N)=O	addition of water to the C≡N bond	-0.942	-0.464